# Conformers of O=C(COC(F)(F)F)C(=O)C[C@@H]1CO1, computed (gas phase, atoms numbered as in the SMILES, hydrogens last, ±0.1 kcal/mol)

conformer	shape	ΔE (kcal/mol)
1	O1-C2-C3-O4 0°; C2-C3-O4-C5 96°; C3-O4-C5-F6 68°; O1-C2-C9-O10 -158°; C2-C9-C11-C12 84°	0.00
2	O1-C2-C3-O4 0°; C2-C3-O4-C5 -179°; C3-O4-C5-F6 60°; O1-C2-C9-O10 -157°; C2-C9-C11-C12 83°	0.04
3	O1-C2-C3-O4 2°; C2-C3-O4-C5 -96°; C3-O4-C5-F6 54°; O1-C2-C9-O10 -154°; C2-C9-C11-C12 82°	0.10
4	O1-C2-C3-O4 0°; C2-C3-O4-C5 -96°; C3-O4-C5-F6 -68°; O1-C2-C9-O10 179°; C2-C9-C11-C12 -170°	0.81
5	O1-C2-C3-O4 -1°; C2-C3-O4-C5 96°; C3-O4-C5-F6 -53°; O1-C2-C9-O10 175°; C2-C9-C11-C12 -168°	0.88